Reaction enthalpies from bond strengths (calculated, isolated molecules, 298.15 K, bond dissociation enthalpies in kcal/mol, ±0.5 kcal/mol)

COC(O)CC(C)C + Cl → CC(C)CC(O)OCCl + [H][H]; broken C-H in COC(O)CC(C)C 98.2, Cl-H in Cl 103.0; formed C-Cl in CC(C)CC(O)OCCl 84.2, H-H in [H][H] 104.1; ΔH 201.2 - 188.3 = 12.9 kcal/mol